## Computed tautomeric equilibria (gas phase, 298.15 K, ±0.6 kcal/mol)

tautomer A: tautomer B, ΔH (A to B) (kcal/mol), ΔG (A to B) (kcal/mol), B at equilibrium (%)
NC(C(=O)O)C(=O)OCO: N=C(C(=O)OCO)C(O)O, 21.7, 21.3, <1
NC(C(=O)O)C(=O)OCO: N=C(C(=O)O)C(O)OCO, 19.8, 19.8, <1
NC(C(=O)O)C(=O)OCO: NC(C(=O)O)=C(O)OCO, 11.0, 11.2, <1
NC(C(=O)O)C(=O)OCO: NC(C(=O)OCO)=C(O)O, 4.6, 5.6, <1
NC(C(=O)O)C(=O)OCS: NC(C(=O)O)=C(O)OCS, 8.0, 8.7, <1
NC(C(=O)O)C(=O)OCS: N=C(C(=O)O)C(O)OCS, 18.8, 19.2, <1
NC(C(=O)O)C(=O)OCS: NC(C(=O)OCS)=C(O)O, 3.8, 4.7, <1
NC(C(=O)O)C(=O)OCS: N=C(C(=O)OCS)C(O)O, 20.6, 20.2, <1
NC(C(=O)O)C(=O)OCc1ccccc1: N=C(C(=O)OCc1ccccc1)C(O)O, 21.7, 20.8, <1
NC(C(=O)O)C(=O)OCc1ccccc1: N=C(C(=O)O)C(O)OCc1ccccc1, 20.4, 20.5, <1
NC(C(=O)O)C(=O)OCc1ccccc1: NC(C(=O)OCc1ccccc1)=C(O)O, 5.8, 6.5, <1
NC(C(=O)O)C(=O)OCc1ccccc1: NC(C(=O)O)=C(O)OCc1ccccc1, 9.2, 9.3, <1
NC(C(=O)OCC(=O)O)C1CC1: N=C(C1CC1)C(O)OC=C(O)O, 41.1, 41.6, <1
NC(C(=O)OCC(=O)O)C1CC1: NC(=C(O)OC=C(O)O)C1CC1, 48.6, 47.7, <1
NC(C(=O)OCC(=O)O)C1CC1: NC(=C1CC1)C(O)OCC(=O)O, 30.4, 30.1, <1
NC(C(=O)OCC(=O)O)C1CC1: N=C(C1CC1)C(O)OCC(=O)O, 15.8, 15.9, <1
NC(C(=O)OCC(=O)O)c1ccccc1: NC(=C(O)OCC(=O)O)c1ccccc1, 18.8, 19.4, <1
NC(C(=O)OCC(=O)O)c1ccccc1: NC(=C(O)OC=C(O)O)c1ccccc1, 45.6, 45.4, <1
NC(C(=O)OCC(=O)O)c1ccccc1: N=C(c1ccccc1)C(O)OC=C(O)O, 38.3, 39.2, <1
NC(C(=O)OCC(=O)O)c1ccccc1: NC(C(=O)OC=C(O)O)c1ccccc1, 24.8, 25.3, <1
NC(C(=O)OCC(F)(F)F)C1CC1: NC(=C(O)OCC(F)(F)F)C1CC1, 22.1, 22.3, <1
NC(C(=O)OCC(F)(F)F)C1CC1: NC(=C1CC1)C(O)OCC(F)(F)F, 30.0, 29.7, <1
NC(C(=O)OCC(F)(F)F)C1CC1: N=C(C1CC1)C(O)OCC(F)(F)F, 16.1, 16.5, <1
NC(C(=O)OCC(F)(F)F)[N+](=O)[O-]: N=C(C(O)OCC(F)(F)F)[N+](=O)[O-], 21.3, 21.4, <1
NC(C(=O)OCC(F)(F)F)[N+](=O)[O-]: NC(=C(O)OCC(F)(F)F)[N+](=O)[O-], 14.6, 15.0, <1
NC(C(=O)OCC(F)(F)F)[N+](=O)[O-]: NC(C(=O)OCC(F)(F)F)=[N+]([O-])O, 5.3, 6.2, <1
NC(C(=O)OCC(F)(F)F)c1ccccc1: NC(=C(O)OCC(F)(F)F)c1ccccc1, 19.2, 19.8, <1
NC(C(=O)OCC(F)(F)F)c1ccccc1: N=C(c1ccccc1)C(O)OCC(F)(F)F, 15.3, 15.7, <1
NC(C(=O)OCC1CC1)C(F)(F)F: NC(=C(O)OCC1CC1)C(F)(F)F, 21.6, 21.6, <1
NC(C(=O)OCC1CC1)C(F)(F)F: N=C(C(O)OCC1CC1)C(F)(F)F, 24.3, 24.1, <1
NC(C(=O)OCC1CC1)[N+](=O)[O-]: N=C(C(O)OCC1CC1)[N+](=O)[O-], 24.2, 24.4, <1
NC(C(=O)OCC1CC1)[N+](=O)[O-]: NC(C(=O)OCC1CC1)=[N+]([O-])O, 5.6, 6.5, <1
NC(C(=O)OCC1CC1)c1ccccc1: NC(=C(O)OCC1CC1)c1ccccc1, 22.0, 22.1, <1
NC(C(=O)OCC1CC1)c1ccccc1: N=C(c1ccccc1)C(O)OCC1CC1, 17.6, 17.9, <1
NC(C(=O)OCC=O)C1CC1: NC(C(=O)OC=CO)C1CC1, 6.8, 6.5, <1
NC(C(=O)OCC=O)C1CC1: N=C(C1CC1)C(O)OC=CO, 21.3, 22.2, <1
NC(C(=O)OCC=O)C1CC1: NC(=C1CC1)C(O)OCC=O, 30.1, 30.1, <1
NC(C(=O)OCC=O)C1CC1: NC(=C1CC1)C(O)OC=CO, 35.1, 35.4, <1